Reaction thermochemistry (calculated, isolated molecules, 298.15 K, ±0.6 kcal/mol):

reaction	type	ΔH (kcal/mol)
C=CCOCC=CCN + C (methane) ⇌ C=CCOC + CC=CCN	exchange of groups with methane	4.4